# Calculated reaction enthalpies from bond strengths (gas phase, 298.15 K, bond dissociation enthalpies in kJ/mol, ±2 kJ/mol)

CC(C)C1CN(F)CCO1 + bromine, BrBr → FN1CCOC(Br)C1 + CC(C)Br
Broken: C-C in CC(C)C1CN(F)CCO1 365, Br-Br in bromine, BrBr 192
Formed: C-Br in FN1CCOC(Br)C1 280, C-Br in CC(C)Br 298
ΔH = 557 - 578 = -21 kJ/mol